## Computed geometry and vibrations of C[P@@H]Br, CH4BrP (gas phase, Å, at the energy minimum)

Harmonic vibrations (cm^-1): 192, 219, 401, 700, 729, 826, 892, 1036, 1323, 1462, 1476, 2403, 3039, 3127, 3154
Zero-point energy: 30.0 kcal/mol
Entropy at 298.15 K (vibrations below 60 cm^-1 counted as 60): 302.2 J/(mol K)
Rotational constants (GHz): 14.809, 2.750, 2.395

7
C[P@@H]Br CH4BrP
P 0.86 0.79 -0.15
H -0.05 1.58 -0.89
H -0.93 0.26 1.36
Br 1.51 -0.47 -1.87
C -0.40 -0.32 0.60
H -1.10 -0.70 -0.13
H 0.11 -1.14 1.09